# Cube of single atoms of C and O, C17O2, calculated

Start (Å):
C (-0.05, -0.03, 0.14); C (1.52, -0.01, 0.03); C (2.80, 0.05, 0.09); C (3.13, 1.37, 0.08); C (3.12, 2.81, 0.09); C (2.02, 3.00, -0.06); C (0.55, 3.10, 0.07); C (0.05, 2.06, 0.05); C (-0.04, -0.03, 2.40); C (2.14, 0.06, 3.09); C (3.10, 0.60, 2.97); C (3.08, 1.86, 3.12); C (2.75, 3.11, 3.16); C (1.36, 3.15, 3.17); C (-0.07, 2.86, 3.10); C (-0.00, 1.46, 3.09); O (3.11, -0.04, 1.53); C (3.15, 3.11, 1.62); O (0.03, 3.11, 1.51)

Relaxed: C17O2
Energy released: 746 kcal/mol, ±2%

---

# Heart of single atoms of Br and K, K14Br6

Start (Å):
Br (-0.00, 2.92, -0.02); Br (1.29, 5.43, -0.04); K (3.66, 6.68, -0.00); Br (6.24, 6.56, -0.09); K (8.36, 4.75, 0.11); K (9.11, 2.08, 0.03); K (8.34, -0.58, 0.07); K (6.51, -2.77, -0.00); Br (4.53, -4.57, -0.01); K (2.53, -6.45, 0.01); Br (0.66, -8.57, -0.04); K (-2.47, -6.46, -0.05); K (-4.51, -4.64, 0.06); K (-6.53, -2.71, 0.00); Br (-8.33, -0.42, -0.01); K (-9.18, 2.20, -0.04); K (-8.47, 4.84, -0.08); K (-6.40, 6.53, 0.15); K (-3.57, 6.81, 0.01); K (-1.29, 5.39, 0.07)

Relaxed: K14Br6
Energy released: 356 kcal/mol, ±2%

Relaxed positions (Å):
Br 2.70 2.99 0.24
Br 1.56 7.35 1.44
K 3.70 6.02 -0.36
Br 6.55 5.01 -1.04
K 9.02 3.53 -2.11
K 8.94 -0.60 -1.44
K 5.68 2.10 -0.22
K 0.23 2.93 -1.80
Br -2.04 0.78 -1.53
K -1.59 -2.07 -0.27
Br -1.66 -4.12 2.05
K -2.11 -6.44 4.01
K -5.23 -9.02 3.06
K -4.28 -5.28 0.68
Br -4.15 -3.21 -1.62
K -5.04 -0.29 -2.13
K -7.88 2.40 -0.24
K -3.63 3.30 -0.18
K -0.88 7.19 -0.53
K 0.60 4.48 2.13

Heated to 2200 K, 1.5 ps at each temperature: K12Br5 and K2Br

---

# Heart of single atoms of C, H, N and O, C5H5N5O5

Start (Å):
O 0.04 1.14 -0.02
H 0.50 1.95 -0.02
N 1.50 2.69 0.02
N 2.49 2.54 0.05
N 3.22 1.91 -0.03
O 3.52 0.86 -0.02
C 3.19 -0.18 -0.02
H 2.51 -1.04 0.04
O 1.81 -1.83 0.09
H 0.93 -2.40 0.04
N 0.24 -3.32 0.09
H -0.94 -2.48 -0.04
O -1.77 -1.76 0.03
C -2.56 -1.12 0.09
O -3.18 -0.18 0.03
H -3.54 0.82 0.05
C -3.33 1.86 0.09
N -2.55 2.53 0.01
C -1.43 2.55 0.09
C -0.59 2.10 -0.01

Relaxed: C3HNO, HN3, H2O (water), CO2, CO and HN
Energy released: 1141 kcal/mol, ±2%

Relaxed positions (Å):
O (0.11, 4.70, -0.22); H (1.94, 5.72, -0.14); N (2.95, 5.82, -0.13); N (3.46, 4.69, -0.19); N (4.06, 3.73, -0.24); O (1.78, 1.49, -0.07); C (1.55, 0.38, -0.07); H (0.39, -1.73, -0.12); O (-0.44, -2.22, -0.09); H (-0.24, -3.07, -0.48); N (-0.03, -5.03, -1.17); H (-0.20, -6.04, -1.24); O (-2.48, -4.38, 0.81); C (-2.82, -3.31, 1.08); O (-3.17, -2.24, 1.35); H (-1.71, -0.60, 0.26); C (-1.69, 0.47, 0.32); N (-1.49, 1.61, 0.37); C (-1.38, 2.90, 0.49); C (-0.55, 3.77, 0.08)

---

# Heart of single atoms of P, P20

Start (Å):
P 0.00 1.99 -0.03
P 0.82 3.56 -0.16
P 2.39 4.43 0.00
P 4.18 4.29 -0.01
P 5.47 3.14 0.05
P 6.10 1.45 -0.07
P 5.39 -0.45 -0.03
P 4.30 -1.81 0.03
P 2.99 -3.01 0.06
P 1.65 -4.16 0.02
P 0.37 -5.61 0.02
P -1.60 -4.29 0.02
P -2.85 -3.06 0.07
P -4.30 -1.72 0.03
P -5.47 -0.30 0.01
P -6.19 1.33 -0.01
P -5.53 3.14 0.02
P -4.27 4.23 0.07
P -2.31 4.43 -0.02
P -0.86 3.54 0.09

Relaxed: P20
Energy released: 3906 kJ/mol, ±2%

Heated to 2200 K, 1.5 ps at each temperature: P8, P6, P4 and P2

---

# Spring of single atoms of C, C25

Start (Å):
C (2.15, -0.03, -0.06); C (1.70, 1.25, 0.17); C (0.56, 1.98, 0.64); C (-0.76, 1.95, 0.86); C (-1.64, 1.02, 1.13); C (-2.04, -0.11, 1.47); C (-1.54, -1.42, 1.76); C (-0.49, -2.14, 1.97); C (1.00, -1.88, 2.25); C (1.89, -0.94, 2.57); C (1.99, 0.36, 2.80); C (1.47, 1.50, 3.21); C (0.24, 2.02, 3.35); C (-0.99, 1.70, 3.61); C (-1.93, 0.89, 4.02); C (-1.99, -0.57, 4.21); C (-1.31, -1.69, 4.51); C (-0.07, -2.14, 4.77); C (1.35, -1.68, 5.09); C (2.01, -0.50, 5.37); C (2.06, 0.74, 5.80); C (1.15, 1.65, 5.98); C (-0.17, 1.94, 6.17); C (-1.46, 1.65, 6.50); C (-2.11, 0.42, 6.82)

Relaxed: C25
Energy released: 1457 kJ/mol, ±2%

---

# Stick-man of single atoms of Br and K, K10Br10

Start (Å):
Br 3.07 0.05 0.06
K 1.46 2.60 0.07
Br -1.45 2.63 0.01
K -3.12 -0.04 -0.06
Br -1.62 -2.59 0.01
K 1.44 -2.70 -0.07
Br -0.03 -6.01 0.15
K -0.04 -9.23 0.05
Br -0.04 -12.29 0.06
K -7.15 -1.14 0.02
Br -4.82 -2.70 -0.05
K 2.33 -4.89 0.02
Br 4.59 -3.51 -0.04
K 7.18 -2.17 0.02
Br -5.02 -20.28 -0.02
K -3.63 -18.04 -0.02
Br -2.15 -15.58 -0.05
K 2.13 -15.64 -0.07
Br 3.54 -17.98 0.03
K 5.06 -20.31 0.03

Relaxed: K10Br10
Energy released: 10.1 eV, ±2%